## Computed proton affinities (gas phase, 298.15 K, ±2 kJ/mol)

### CS(=O)(=O)CC=Cc1cccc(Cl)c1

ion formed: atom | proton affinity (kJ/mol)
CS(=O)(=[OH+])CC=Cc1cccc(Cl)c1: O | 822

### CS(=O)(=O)CC=Cc1cccc(F)c1

CS(=O)(=[OH+])CC=Cc1cccc(F)c1: O | 822

### CS(=O)(=O)CC=Cc1cccc(O)c1

CS(=O)(=[OH+])CC=Cc1cccc(O)c1: O | 832
CS(=O)(=O)CC=Cc1cccc([OH2+])c1: O | 748

### CS(=O)(=O)CC=Cc1cccc(S)c1

CS(=O)(=[OH+])CC=Cc1cccc(S)c1: O | 836
CS(=O)(=O)CC=Cc1cccc([SH2+])c1: S | 818